Bond dissociation enthalpies of CC(C)(C)c1ccnc(C#N)c1 (computed, isolated molecules, 298.15 K, machine-learned potential, ±2 kJ/mol)

| bond | radicals formed | bond dissociation enthalpy (kJ/mol) |
| --- | --- | --- |
| C-C | [CH3] (methyl radical) + C[C](C)c1ccnc(C#N)c1 | 318 |
| C-C | C[C](C)C (tert-butyl radical) + N#Cc1c[c]ccn1 | 420 |
| C-H | [CH2]C(C)(C)c1ccnc(C#N)c1 + [H] (hydrogen atom) | 429 |
| C-H | CC(C)(C)c1c[c]nc(C#N)c1 + [H] (hydrogen atom) | 452 |
| C-H | CC(C)(C)c1[c]cnc(C#N)c1 + [H] (hydrogen atom) | 471 |
| C-H | CC(C)(C)c1[c]c(C#N)ncc1 + [H] (hydrogen atom) | 474 |
| C-C | CC(C)(C)c1c[c]ncc1 + [C]#N | 529 |